Conformers, calculated (isolated molecules, atoms numbered as in the SMILES, hydrogens last, from a machine-learned potential, ±0.1 kcal/mol)

O=C(CO)Nc1cccc(F)c1:

conformer: shape | ΔE (kcal/mol)
1: O1-C2-C3-O4 -179°; C2-C3-O4-H15 -177°; O1-C2-N5-C6 0°; C2-N5-C6-C7 -180°; hydrogen bond N5-H···O4 2.03 Å | 0.00
2: O1-C2-C3-O4 172°; C2-C3-O4-H15 -97°; O1-C2-N5-C6 1°; C2-N5-C6-C7 176°; hydrogen bond N5-H···O4 2.11 Å | 0.17
3: O1-C2-C3-O4 3°; C2-C3-O4-H15 -3°; O1-C2-N5-C6 1°; C2-N5-C6-C7 2°; hydrogen bond O4-H···O1 1.99 Å | 0.52
4: O1-C2-C3-O4 2°; C2-C3-O4-H15 -2°; O1-C2-N5-C6 -179°; C2-N5-C6-C7 177°; hydrogen bond O4-H···O1 1.96 Å | 3.68
5: O1-C2-C3-O4 -78°; C2-C3-O4-H15 57°; O1-C2-N5-C6 170°; C2-N5-C6-C7 144° | 5.77

O=C(CS)Nc1cccc(-c2ccccc2)c1:

1: O1-C2-C3-S4 -166°; C2-C3-S4-H20 72°; O1-C2-N5-C6 0°; C2-N5-C6-C7 -175°; C9-C10-C11-C12 -37° | 0.00
2: O1-C2-C3-S4 -164°; C2-C3-S4-H20 71°; O1-C2-N5-C6 0°; C2-N5-C6-C7 -2°; C9-C10-C11-C12 -141° | 0.11
3: O1-C2-C3-S4 -161°; C2-C3-S4-H20 70°; O1-C2-N5-C6 -2°; C2-N5-C6-C7 10°; C9-C10-C11-C12 -38° | 0.24

O=C(CS)Nc1cccc(C(F)(F)F)c1:

1: O1-C2-C3-S4 164°; C2-C3-S4-H18 -72°; O1-C2-N5-C6 0°; C2-N5-C6-C7 1°; C9-C10-C11-F12 -93° | 0.00
2: O1-C2-C3-S4 -164°; C2-C3-S4-H18 72°; O1-C2-N5-C6 0°; C2-N5-C6-C7 -2°; C9-C10-C11-F12 -95° | 0.00
3: O1-C2-C3-S4 -163°; C2-C3-S4-H18 70°; O1-C2-N5-C6 0°; C2-N5-C6-C7 180°; C9-C10-C11-F12 -100° | 0.24
4: O1-C2-C3-S4 -89°; C2-C3-S4-H18 -68°; O1-C2-N5-C6 4°; C2-N5-C6-C7 -1°; C9-C10-C11-F12 -92° | 3.44

O=C(CS)Nc1cccc(CO)c1:

1: O1-C2-C3-S4 -164°; C2-C3-S4-H16 70°; O1-C2-N5-C6 0°; C2-N5-C6-C7 179°; C9-C10-C11-O12 -43° | 0.00
2: O1-C2-C3-S4 164°; C2-C3-S4-H16 -70°; O1-C2-N5-C6 0°; C2-N5-C6-C7 0°; C9-C10-C11-O12 173° | 0.58
3: O1-C2-C3-S4 164°; C2-C3-S4-H16 -71°; O1-C2-N5-C6 0°; C2-N5-C6-C7 -179°; C9-C10-C11-O12 -10° | 0.72
4: O1-C2-C3-S4 68°; C2-C3-S4-H16 -52°; O1-C2-N5-C6 -1°; C2-N5-C6-C7 -175°; C9-C10-C11-O12 -101° | 3.61

O=C(CS)Nc1cccc(Cl)c1:

1: O1-C2-C3-S4 166°; C2-C3-S4-H15 -73°; O1-C2-N5-C6 0°; C2-N5-C6-C7 1° | 0.00
2: O1-C2-C3-S4 -165°; C2-C3-S4-H15 72°; O1-C2-N5-C6 1°; C2-N5-C6-C7 178° | 0.05
3: O1-C2-C3-S4 -90°; C2-C3-S4-H15 -67°; O1-C2-N5-C6 4°; C2-N5-C6-C7 -1° | 3.43

O=C(C[N+](=O)[O-])Nc1cccc(C(F)(F)F)c1:

1: O1-C2-C3-N4 -144°; C2-C3-N4-O5 -63°; O1-C2-N7-C8 2°; C2-N7-C8-C9 -2°; C11-C12-C13-F14 -78°; hydrogen bond N7-H···O5 1.99 Å | 0.00
2: O1-C2-C3-N4 146°; C2-C3-N4-O5 63°; O1-C2-N7-C8 -2°; C2-N7-C8-C9 1°; C11-C12-C13-F14 29°; hydrogen bond N7-H···O5 1.98 Å | 0.01
3: O1-C2-C3-N4 146°; C2-C3-N4-O5 -116°; O1-C2-N7-C8 -3°; C2-N7-C8-C9 -178°; C11-C12-C13-F14 -11°; hydrogen bond N7-H···O6 1.99 Å | 0.08